## Enthalpies of isomers of C7H16BNO2 (computed, isolated molecules, 298.15 K, from a machine-learned potential, ±2 kJ/mol)

isomer	ΔH relative to the lowest isomer listed (kJ/mol)
NC[C@H]1CC[C@H](B(O)O)CC1	0.0
CN(C)[C@@H]1CC[C@H](B(O)O)C1	71.8